**Calculated vibrations (isolated molecules, harmonic)**

CCOc1cnc(Cl)cc1C#C[C@H]1C[C@@H]1P(C)C, C14H17ClNOP

Frequencies (harmonic, cm-1): 7, 26, 33, 51, 57, 80, 100, 118, 137, 138, 176, 190, 198, 210, 230, 253, 259, 285, 303, 310, 351, 381, 386, 396, 463, 465, 498, 534, 603, 636, 674, 682, 714, 730, 740, 759, 821, 830, 838, 861, 884, 894, 897, 907, 914, 945, 947, 967, 994, 1061, 1076, 1086, 1109, 1122, 1142, 1149, 1188, 1213, 1255, 1265, 1274, 1295, 1313, 1316, 1325, 1331, 1375, 1406, 1417, 1435, 1466, 1468, 1477, 1480, 1486, 1494, 1509, 1517, 1534, 1588, 1627, 2294, 3018, 3026, 3028, 3055, 3064, 3114, 3115, 3128, 3128, 3131, 3137, 3143, 3145, 3165, 3209, 3226, 3242
Zero-point energy: 730 kJ/mol
Entropy at 298.15 K (vibrations below 60 cm^-1 counted as 60): 615.1 J/(mol K)
Rotational constants (GHz): 0.422, 0.138, 0.111

CCOc1cnc(N)nc1NN, C6H11N5O

Frequencies (harmonic, cm-1): 53, 94, 124, 129, 153, 173, 206, 236, 253, 328, 344, 387, 398, 445, 456, 512, 524, 548, 605, 669, 737, 773, 801, 816, 837, 928, 939, 982, 1048, 1088, 1134, 1156, 1187, 1190, 1254, 1285, 1311, 1330, 1365, 1403, 1408, 1432, 1472, 1484, 1494, 1510, 1532, 1546, 1628, 1646, 1659, 1711, 3014, 3053, 3057, 3135, 3140, 3198, 3465, 3540, 3598, 3650, 3722
Zero-point energy: 498 kJ/mol
Entropy at 298.15 K (vibrations below 60 cm^-1 counted as 60): 450.4 J/(mol K)
Rotational constants (GHz): 1.398, 0.655, 0.450

CCOc1cnc(N)s1, C5H8N2OS

Frequencies (harmonic, cm-1): 58, 102, 140, 173, 250, 251, 327, 334, 373, 419, 540, 553, 586, 673, 696, 754, 783, 794, 836, 918, 1068, 1084, 1147, 1190, 1221, 1256, 1297, 1307, 1352, 1405, 1437, 1494, 1511, 1531, 1590, 1601, 1650, 3020, 3054, 3063, 3136, 3142, 3247, 3553, 3661
Zero-point energy: 350 kJ/mol
Entropy at 298.15 K (vibrations below 60 cm^-1 counted as 60): 397.2 J/(mol K)
Rotational constants (GHz): 4.615, 0.731, 0.637